Reaction enthalpies from bond strengths, computed (isolated molecules, 298.15 K, bond dissociation enthalpies in kJ/mol, from a machine-learned potential, ±3 kJ/mol)

CC(=O)C=CC(=O)OCS(C)(=O)=O + ClCl (chlorine) -> Cl (hydrogen chloride) + CC(=O)C=CC(=O)OCS(=O)(=O)CCl
Broken: H-C in CC(=O)C=CC(=O)OCS(C)(=O)=O 437, Cl-Cl in ClCl (chlorine) 242
Formed: H-Cl in Cl (hydrogen chloride) 431, C-Cl in CC(=O)C=CC(=O)OCS(=O)(=O)CCl 342
ΔH = 679 - 773 = -94 kJ/mol